Computed tautomeric equilibria (gas phase, 298.15 K, ±0.016 to 0.04 eV)

tautomer A,tautomer B,ΔH (A to B) (eV),ΔG (A to B) (eV),B at equilibrium (%)
C=C(O)c1c(C)cc2ocnc2c1Cc1ccccc1,CC(=O)c1c(C)cc2ocnc2c1Cc1ccccc1,-0.456,-0.465,>99
O=[N+]([O-])C1CC(CO)=C(O)O1,O=C1OC([N+](=O)[O-])CC1CO,-1.018,-1.001,>99
O=C1OC(=[N+]([O-])O)CC1CO,O=C1OC([N+](=O)[O-])CC1CO,-0.764,-0.744,>99
O=C1OC([NH+]([O-])O)=CC1CO,O=C1OC([N+](=O)[O-])CC1CO,-1.713,-1.693,>99
[O-][NH+](O)c1cc(CO)c(O)o1,O=C1OC([N+](=O)[O-])CC1CO,-2.102,-2.060,>99
C#Cc1cc(C=Nc2nncs2)ccc1SC(O)=NC1=NC=CC1,C#Cc1cc(C=Nc2nncs2)ccc1SC(=O)Nc1ccc[nH]1,-0.745,-0.768,>99
C#Cc1cc(C=Nc2nncs2)ccc1SC(O)=Nc1ccc[nH]1,C#Cc1cc(C=Nc2nncs2)ccc1SC(=O)Nc1ccc[nH]1,-0.636,-0.644,>99
C#Cc1cc(C=Nc2nncs2)ccc1SC(=O)NC1=NC=CC1,C#Cc1cc(C=Nc2nncs2)ccc1SC(=O)Nc1ccc[nH]1,-0.390,-0.388,>99
C#Cc1cc(C=Nc2nncs2)ccc1SC(=O)N=C1CC=CN1,C#Cc1cc(C=Nc2nncs2)ccc1SC(=O)Nc1ccc[nH]1,-0.412,-0.413,>99
C#CCOC(O)C=S,C#CCOC(=O)CS,-1.123,-1.151,>99
C#CCOC(O)=CS,C#CCOC(=O)CS,-0.892,-0.926,>99